Computed isomers (isolated molecules, 298.15 K, from a machine-learned potential, ±0.2 kcal/mol)

C9H14O:

| isomer | ΔH relative to the lowest isomer listed (kcal/mol) |
| --- | --- |
| C=C[C@H]1CC[C@@H](C(C)=O)C1 | 0.0 |
| C=C[C@H]1CC[C@H](C(C)=O)C1 | 0.1 |

C9H14N2:

| isomer | ΔH relative to the lowest isomer listed (kcal/mol) |
| --- | --- |
| CN(/C=C/CC#N)CC1CC1 | 0.0 |
| CN(/C=C\CC#N)CC1CC1 | 4.8 |